# Computed geometry (isolated molecules, Å, at the energy minimum)

## O=C(O)[C@@H]1CC[C@@H](CCO)CC1, C9H16O3

Rotational constants (GHz): 2.355, 0.402, 0.374

28
C9H16O3
C -0.4075 -0.7711 0.3932
H -1.4105 -0.6327 -0.0220
C 0.5599 0.7377 -1.3889
O -2.0422 -3.0673 -0.3329
H -0.0179 -3.3810 -0.6657
C 0.5976 -0.6457 -0.7490
H 1.8090 1.7197 0.0704
H -0.9026 0.2613 2.2204
H -0.4165 0.9076 -1.8472
H -2.2914 -3.8073 -0.8874
H 0.8189 0.1735 1.8839
H -0.6903 -4.2296 0.7310
H 0.6457 -2.3174 1.4586
C -0.7277 -3.2969 0.1619
H -1.0431 -2.1423 1.9185
C 0.7248 3.1980 -0.9648
H 1.2964 0.8109 -2.1898
H 1.6030 -0.8439 -0.3588
H 1.1350 4.9832 -0.6061
H 0.3998 -1.3979 -1.5135
O 1.2623 4.1391 -0.1551
H -0.0019 2.4851 1.5431
C -0.2059 1.7186 0.7958
O 0.2285 3.4755 -2.0255
C -0.1621 0.3302 1.4210
C -0.3603 -2.1398 1.0656
H -1.2069 1.9066 0.3966
C 0.8059 1.8258 -0.3533

## CP(C)[C@H](CCC(F)(F)[C@H]1CCCC[C@H]1F)c1ccccn1, C17H25F3NP

Rotational constants (GHz): 0.365, 0.159, 0.136

47
C17H25F3NP
N -1.2841 -3.2240 0.3579
H 1.9325 -1.5872 0.6905
C -1.4196 -1.9105 0.5761
C 0.1650 2.4923 -2.5357
H -3.6118 -1.0794 -1.8698
H -0.0616 -1.5262 4.5549
H 0.0939 0.2270 4.3045
H -3.2323 -2.0619 4.3504
C 2.9104 2.3622 -1.5027
H -0.0521 -2.1580 2.1473
H -2.3615 -0.0546 0.0257
H 0.8424 4.2947 -3.4979
H 1.9045 4.2497 -1.2600
H -0.3615 3.0333 -1.7440
C -0.6121 -0.5918 4.4328
C -2.2572 -1.1067 -0.2033
C -2.9592 -1.6802 -1.2520
H -3.3343 -3.5339 -2.2955
H 0.8583 -1.1988 -0.6394
P -1.7773 -0.6664 3.0139
C 2.3518 0.2500 -0.2348
F 3.2408 -0.3692 -1.0632
H -1.8337 -4.8271 -0.8008
H 1.7239 2.8501 -3.9653
H 0.8746 0.1759 2.0962
C 0.7147 1.2140 -1.9346
C -2.6479 -2.2238 3.4451
H -1.1822 -0.3972 5.3411
H 1.3123 2.0684 -0.1028
C -0.6224 -1.3321 1.7133
H 3.1409 4.2555 -2.5054
F 1.2532 0.4356 -2.9616
H -1.9505 -3.0465 3.6093
C -2.8114 -3.0413 -1.4893
F 3.0937 0.6640 0.8493
C 1.7980 1.5016 -0.9035
H -0.2355 0.5795 0.8038
C 0.3417 -0.2398 1.2396
H 3.4030 1.7980 -2.2952
H -3.3328 -2.4992 2.6444
C 1.3544 -0.7807 0.2372
H -0.5715 2.2305 -3.2958
C -1.9707 -3.7635 -0.6544
C 1.2701 3.3669 -3.1174
H 3.6573 2.5704 -0.7380
C 2.3397 3.6570 -2.0709
H -0.0939 0.6234 -1.5002

## CP(C)[C@H](CCC(F)(F)[C@H]1CCCC[C@@H]1F)c1ccccn1, C17H25F3NP

Rotational constants (GHz): 0.443, 0.129, 0.121

47
C17H25F3NP
H -3.9426 -2.1522 2.6587
C -2.6814 -4.6192 0.7383
H -2.7995 -5.6677 0.4958
H -0.1839 -0.5952 -2.8474
H 0.0538 -2.2737 2.5936
F 0.7356 1.6946 -3.3466
F -1.3288 1.6172 -2.6364
C 1.7011 2.0505 -0.5387
C -3.3200 -2.6673 1.9406
H 2.3267 5.1465 0.8777
C -0.0363 1.4078 -2.2479
H 0.4804 -0.5958 2.1949
H 1.7261 -1.7027 2.7547
H 0.9712 3.9503 -2.4524
C -3.5109 -4.0166 1.6741
N -1.7121 -3.9780 0.0805
H -0.4415 2.2772 -0.3553
C 0.3064 3.8345 -1.5939
H -1.7657 -0.4104 -0.9964
C -0.4221 -2.0032 -0.4174
P 1.2464 -2.1036 0.4316
H 1.1820 -0.2782 -1.7858
H 0.5940 -4.3627 1.1648
H 1.7066 1.0286 -0.1579
C 0.6974 4.7894 -0.4861
F -0.9693 4.1845 -2.0225
C 2.0730 4.4545 0.0748
C -2.3184 -1.9871 1.2649
C -0.7073 -0.5346 -0.7606
C -1.5297 -2.6744 0.3374
H -0.2904 -2.5696 -1.3428
H 0.6635 5.8057 -0.8776
H -2.1529 -0.9349 1.4470
H -0.5073 0.0953 0.1111
C 2.0977 3.0161 0.5710
C 0.1263 -0.0646 -1.9459
C 0.3242 2.3823 -1.1293
H -0.0543 4.7179 0.3044
H 2.3501 -4.0804 1.2421
H 3.0871 2.7545 0.9472
H 2.8289 4.5814 -0.7052
H 1.5684 -4.3899 -0.3109
H 1.4005 2.9121 1.4081
H 2.4453 2.0900 -1.3395
C 0.8183 -1.6317 2.1553
H -4.2823 -4.5872 2.1695
C 1.4454 -3.9099 0.6587